## Computed reaction enthalpies from bond strengths (isolated molecules, 298.15 K, bond dissociation enthalpies in kJ/mol, machine-learned potential, ±3 kJ/mol)

CC(=O)NC(S)NC(=O)c1ccccc1 + Cl → CCl + O=CNC(S)NC(=O)c1ccccc1: ΔH 68 kJ/mol
  broken: C-C in CC(=O)NC(S)NC(=O)c1ccccc1 376, Cl-H in Cl 431
  formed: C-Cl in CCl 350, C-H in O=CNC(S)NC(=O)c1ccccc1 389